**Calculated enthalpies of isomers (isolated molecules, 298.15 K)**

C9H20N2O2 (±1 kJ/mol)

isomer	enthalpy above the lowest of these (kJ/mol)
CC[C@H]1NCCCC[C@@H](O)[C@@H]1NO	0
CC[C@H]1NCCCC[C@H](O)[C@@H]1NO	13
CC[C@H]1NCCCC[C@H](O)[C@H]1NO	13
CC[C@H]1NCCCC[C@@H](O)[C@H]1NO	4

C10H18N2O3S2 (±1.1 kJ/mol)

isomer	enthalpy above the lowest of these (kJ/mol)
O=S(=O)(NC1COC1)[C@H]1CSNC[C@@H]2CC[C@H]21	6
O=S(=O)(NC1COC1)[C@H]1CSNC[C@H]2CC[C@H]21	18
O=S(=O)(NC1COC1)[C@H]1CSNC[C@@H]2CC[C@@H]21	2
O=S(=O)(NC1COC1)[C@H]1CSNC[C@H]2CC[C@@H]21	0

C11H8F6N2O4S (±1.4 kJ/mol)

isomer	enthalpy above the lowest of these (kJ/mol)
N[C@H]1O[C@H](Oc2ccc(C(F)(F)F)c(C=O)n2)O[C@H]1SC(F)(F)F	2
N[C@H]1O[C@@H](Oc2ccc(C(F)(F)F)c(C=O)n2)O[C@H]1SC(F)(F)F	0
N[C@H]1O[C@H](Oc2ccc(C(F)(F)F)c(C=O)n2)O[C@@H]1SC(F)(F)F	3
N[C@H]1O[C@@H](Oc2ccc(C(F)(F)F)c(C=O)n2)O[C@@H]1SC(F)(F)F	0

C17H22FN3O2 (±4 kJ/mol)

isomer	enthalpy above the lowest of these (kJ/mol)
CC[C@H](C)c1cccnc1Oc1c(F)cccc1N(C)CNO	216
C=C[C@]12CCOC[C@]1(F)CC[C@@H](NC(=O)Nc1ccncc1)C2	0
OCCc1c(F)cccc1OC[C@H]1CCCc2n[nH]nc2CC1	108

C8H13NO3 (±0.9 kJ/mol)

isomer	enthalpy above the lowest of these (kJ/mol)
CN(C)C/C=C/C(=O)CC(=O)O	0
CN(C)C/C=C\C(=O)CC(=O)O	2

C9H6FN3O2 (±3 kJ/mol)

isomer	enthalpy above the lowest of these (kJ/mol)
O=[N+]([O-])c1ccc(-c2cc(F)n[nH]2)cc1	0
O=[N+]([O-])c1cc(-c2ccc(F)cc2)n[nH]1	5

C9H5F3N2O2S (±1.1 kJ/mol)

isomer	enthalpy above the lowest of these (kJ/mol)
O/N=C(/OC(F)(F)F)c1ccc2cnsc2c1	5
O/N=C(\OC(F)(F)F)c1ccc2cnsc2c1	0

C9H11NO (±2 kJ/mol)

isomer	enthalpy above the lowest of these (kJ/mol)
C#C/C(=C\C=C)C(=O)N(C)C	206
O=c1cc(C2CCC2)cc[nH]1	1
C=C/C=C(\CN)C(=O)C#CC	219
C#CC[C@H]1NC(=O)[C@@H]1C(=C)C	187
C=C/C=C(/C(=O)C#N)C(C)C	94
C#CN1CC[C@H](C=C)CC1=O	172
C#C[C@H]1CC(=O)N(C2CC2)C1	175
C=C(C)[C@H]1C(=O)N[C@@H]1C#CC	181
Oc1cc(C2CCC2)ccn1	0
C#CN1C[C@H](C2CC2)CC1=O	193
C#C[C@H]1CCN(C=C)C(=O)C1	130
C=C/C=C(\C#N)C(=O)C(C)C	58